Electron affinities of radicals, calculated (gas phase, 298.15 K, from a machine-learned potential, ±0.6 kcal/mol):

radical: anion; electron affinity (kcal/mol)
COC(=O)c1cccc2cc(C([O])=O)[nH]c12: COC(=O)c1cccc2cc(C(=O)[O-])[nH]c12; 91.9
COC(=O)c1cccc2c1[N]C(C(=O)O)=C2: COC(=O)c1cccc2cc(C(=O)O)[n-]c12; 81.2
CC([CH]C(N)=O)CCc1ccccc1: CC([CH-]C(N)=O)CCc1ccccc1; 38.4
CC(CCc1ccccc1)CC([NH])=O: CC(CCc1ccccc1)CC([NH-])=O; 68.9
COc1ccc([N]C(=O)NCC(C)=O)cc1: COc1ccc([N-]C(=O)NCC(C)=O)cc1; 59.5
COc1ccc(NC(=O)[N]CC(C)=O)cc1: COc1ccc(NC(=O)[N-]CC(C)=O)cc1; 70.3
COc1ccc(NC(=O)N[CH]C(C)=O)cc1: COc1ccc(NC(=O)N[CH-]C(C)=O)cc1; 50.6
[CH2]C(=O)CNC(=O)Nc1ccc(OC)cc1: [CH2-]C(=O)CNC(=O)Nc1ccc(OC)cc1; 64.2
CC1CC[N]CC1: CC1CC[N-]CC1; 18.7
[C]#CC(C=C)OC(C)=N: [C-]#CC(C=C)OC(C)=N; 78.8